# Interaction energies (computed, isolated molecules, molecules kept rigid in the shapes that they have in contact, zero with the same shapes far apart, from a machine-learned potential, ±0.1 kcal/mol)

## CP(C)/C=C/P and acetamide (CC(N)=O), P···H

{"distance_angstrom": 2.19, "energy_kcal_per_mol": -4.3}
{"distance_angstrom": 2.39, "energy_kcal_per_mol": -7.0}
{"distance_angstrom": 2.59, "energy_kcal_per_mol": -7.6}
{"distance_angstrom": 2.79, "energy_kcal_per_mol": -7.2}
{"distance_angstrom": 2.99, "energy_kcal_per_mol": -6.4}
{"distance_angstrom": 3.29, "energy_kcal_per_mol": -5.0}
{"distance_angstrom": 3.59, "energy_kcal_per_mol": -3.8}
{"distance_angstrom": 4.09, "energy_kcal_per_mol": -2.3}
{"distance_angstrom": 4.59, "energy_kcal_per_mol": -1.4}
{"distance_angstrom": 5.59, "energy_kcal_per_mol": -0.5}
{"distance_angstrom": 6.59, "energy_kcal_per_mol": -0.2}
{"distance_angstrom": 8.59, "energy_kcal_per_mol": -0.1}

## guanidinium (NC(N)=[NH2+]) and ethylene (C=C), H···C

{"distance_angstrom": 2.11, "energy_kcal_per_mol": -6.3}
{"distance_angstrom": 2.31, "energy_kcal_per_mol": -8.0}
{"distance_angstrom": 2.51, "energy_kcal_per_mol": -8.5}
{"distance_angstrom": 2.71, "energy_kcal_per_mol": -8.2}
{"distance_angstrom": 2.91, "energy_kcal_per_mol": -7.6}
{"distance_angstrom": 3.21, "energy_kcal_per_mol": -6.4}
{"distance_angstrom": 3.51, "energy_kcal_per_mol": -5.2}
{"distance_angstrom": 4.01, "energy_kcal_per_mol": -3.6}
{"distance_angstrom": 4.51, "energy_kcal_per_mol": -2.6}
{"distance_angstrom": 5.51, "energy_kcal_per_mol": -1.4}
{"distance_angstrom": 6.51, "energy_kcal_per_mol": -0.8}
{"distance_angstrom": 8.51, "energy_kcal_per_mol": -0.3}

## Fc1ccn[nH]1 and ethanol (CCO), H···O

{"distance_angstrom": 1.44, "energy_kcal_per_mol": -2.7}
{"distance_angstrom": 1.64, "energy_kcal_per_mol": -8.1}
{"distance_angstrom": 1.84, "energy_kcal_per_mol": -9.3}
{"distance_angstrom": 2.04, "energy_kcal_per_mol": -8.7}
{"distance_angstrom": 2.24, "energy_kcal_per_mol": -7.5}
{"distance_angstrom": 2.54, "energy_kcal_per_mol": -5.6}
{"distance_angstrom": 2.84, "energy_kcal_per_mol": -4.1}
{"distance_angstrom": 3.34, "energy_kcal_per_mol": -2.5}
{"distance_angstrom": 3.84, "energy_kcal_per_mol": -1.5}
{"distance_angstrom": 4.84, "energy_kcal_per_mol": -0.7}
{"distance_angstrom": 5.84, "energy_kcal_per_mol": -0.3}
{"distance_angstrom": 7.84, "energy_kcal_per_mol": -0.1}

## [C-]#[N+]CCl and c1cnc[nH]1, C···N

{"distance_angstrom": 2.80, "energy_kcal_per_mol": -3.6}
{"distance_angstrom": 3.00, "energy_kcal_per_mol": -6.6}
{"distance_angstrom": 3.20, "energy_kcal_per_mol": -7.3}
{"distance_angstrom": 3.40, "energy_kcal_per_mol": -6.9}
{"distance_angstrom": 3.60, "energy_kcal_per_mol": -6.1}
{"distance_angstrom": 3.90, "energy_kcal_per_mol": -4.9}
{"distance_angstrom": 4.20, "energy_kcal_per_mol": -3.8}
{"distance_angstrom": 4.70, "energy_kcal_per_mol": -2.5}
{"distance_angstrom": 5.20, "energy_kcal_per_mol": -1.7}
{"distance_angstrom": 6.20, "energy_kcal_per_mol": -0.9}
{"distance_angstrom": 7.20, "energy_kcal_per_mol": -0.5}
{"distance_angstrom": 9.20, "energy_kcal_per_mol": -0.2}

## methanol (CO) and fluorine (FF), O···F

{"distance_angstrom": 2.20, "energy_kcal_per_mol": 0.1}
{"distance_angstrom": 2.40, "energy_kcal_per_mol": -1.3}
{"distance_angstrom": 2.60, "energy_kcal_per_mol": -1.6}
{"distance_angstrom": 2.80, "energy_kcal_per_mol": -1.5}
{"distance_angstrom": 3.00, "energy_kcal_per_mol": -1.3}
{"distance_angstrom": 3.30, "energy_kcal_per_mol": -0.9}
{"distance_angstrom": 3.60, "energy_kcal_per_mol": -0.6}
{"distance_angstrom": 4.10, "energy_kcal_per_mol": -0.3}
{"distance_angstrom": 4.60, "energy_kcal_per_mol": -0.2}
{"distance_angstrom": 5.60, "energy_kcal_per_mol": -0.1}
{"distance_angstrom": 6.60, "energy_kcal_per_mol": 0.0}
{"distance_angstrom": 8.60, "energy_kcal_per_mol": 0.0}

## C=C[C@@H]([SiH3])C=O and chlorobenzene (Clc1ccccc1), H···Cl

{"distance_angstrom": 2.44, "energy_kcal_per_mol": -2.9}
{"distance_angstrom": 2.64, "energy_kcal_per_mol": -4.8}
{"distance_angstrom": 2.84, "energy_kcal_per_mol": -5.3}
{"distance_angstrom": 3.04, "energy_kcal_per_mol": -5.0}
{"distance_angstrom": 3.24, "energy_kcal_per_mol": -4.5}
{"distance_angstrom": 3.54, "energy_kcal_per_mol": -3.6}
{"distance_angstrom": 3.84, "energy_kcal_per_mol": -2.8}
{"distance_angstrom": 4.34, "energy_kcal_per_mol": -1.8}
{"distance_angstrom": 4.84, "energy_kcal_per_mol": -1.2}
{"distance_angstrom": 5.84, "energy_kcal_per_mol": -0.6}
{"distance_angstrom": 6.84, "energy_kcal_per_mol": -0.3}
{"distance_angstrom": 8.84, "energy_kcal_per_mol": -0.1}